**Computed conformers (gas phase, atoms numbered as in the SMILES, hydrogens last, machine-learned potential, ±0.1 kcal/mol)**

CC(=O)O[C@@H]1CC[C@@H]1F:

conformer: shape | energy above the lowest (kcal/mol)
- 1: C1-C2-O4-C5 -179°; C2-O4-C5-C6 174° | 0.00
- 2: C1-C2-O4-C5 -174°; C2-O4-C5-C6 -177° | 0.31
- 3: C1-C2-O4-C5 180°; C2-O4-C5-C6 -77° | 1.04
- 4: C1-C2-O4-C5 178°; C2-O4-C5-C6 45° | 4.41

c1cncc(CCCc2ccccc2CN[C@@H]2CCOCN2)c1:

- 1: C4-C5-C6-C7 82°; C5-C6-C7-C8 61°; C6-C7-C8-C9 176°; C7-C8-C9-C10 -91°; C13-C14-C15-N16 -94°; N16 on C17 equatorial | 0.00
- 2: C4-C5-C6-C7 76°; C5-C6-C7-C8 62°; C6-C7-C8-C9 176°; C7-C8-C9-C10 76°; C13-C14-C15-N16 -117°; N16 on C17 equatorial | 5.60
- 3: C4-C5-C6-C7 94°; C5-C6-C7-C8 179°; C6-C7-C8-C9 179°; C7-C8-C9-C10 100°; C13-C14-C15-N16 49°; N16 on C17 equatorial | 6.02
- 4: C4-C5-C6-C7 -83°; C5-C6-C7-C8 -179°; C6-C7-C8-C9 -177°; C7-C8-C9-C10 -5°; C13-C14-C15-N16 104°; N16 on C17 equatorial | 6.22
- 5: C4-C5-C6-C7 96°; C5-C6-C7-C8 178°; C6-C7-C8-C9 -66°; C7-C8-C9-C10 -80°; C13-C14-C15-N16 -58°; N16 on C17 equatorial | 6.46

C=C/C=C(\CF)C(=O)C=C:

- 1: C1-C2-C3-C4 -178°; C3-C4-C5-F6 -29°; C3-C4-C7-O8 -162°; C4-C7-C9-C10 -168° | 0.00
- 2: C1-C2-C3-C4 178°; C3-C4-C5-F6 68°; C3-C4-C7-O8 150°; C4-C7-C9-C10 -33° | 0.29
- 3: C1-C2-C3-C4 179°; C3-C4-C5-F6 103°; C3-C4-C7-O8 13°; C4-C7-C9-C10 -168° | 0.30
- 4: C1-C2-C3-C4 -180°; C3-C4-C5-F6 75°; C3-C4-C7-O8 29°; C4-C7-C9-C10 26° | 1.21

C=C[C@@H](C#N)Cc1ccc(F)cc1:

- 1: C1-C2-C3-C4 -5°; C2-C3-C6-C7 171°; C3-C6-C7-C8 -90° | 0.00
- 2: C1-C2-C3-C4 -6°; C2-C3-C6-C7 -63°; C3-C6-C7-C8 94° | 0.18
- 3: C1-C2-C3-C4 -4°; C2-C3-C6-C7 62°; C3-C6-C7-C8 -99° | 0.19
- 4: C1-C2-C3-C4 127°; C2-C3-C6-C7 -57°; C3-C6-C7-C8 95° | 0.65
- 5: C1-C2-C3-C4 125°; C2-C3-C6-C7 176°; C3-C6-C7-C8 -88° | 0.67

O=C(O)c1ccc(-c2ccccc2)nc1:

- 1: O1-C2-O3-H16 0°; O1-C2-C4-C5 -1°; C6-C7-C8-C9 -24° | 0.00
- 2: O1-C2-O3-H16 -174°; O1-C2-C4-C5 13°; C6-C7-C8-C9 25° | 6.10

N[C@@H](Br)[C@@H]1CCCCC[C@@H]1CC(=O)[C@@H]1CCCN1C(F)F:

- 1: H22-N1-C2-Br3 -68°; N1-C2-C4-C5 173°; C9-C10-C11-C12 64°; C10-C11-C12-O13 18°; C11-C12-C14-C15 -60° | 0.00
- 2: H22-N1-C2-Br3 -63°; N1-C2-C4-C5 168°; C9-C10-C11-C12 161°; C10-C11-C12-O13 89°; C11-C12-C14-C15 43° | 0.54
- 3: H22-N1-C2-Br3 62°; N1-C2-C4-C5 -53°; C9-C10-C11-C12 166°; C10-C11-C12-O13 84°; C11-C12-C14-C15 171° | 0.61
- 4: H22-N1-C2-Br3 -68°; N1-C2-C4-C5 174°; C9-C10-C11-C12 57°; C10-C11-C12-O13 35°; C11-C12-C14-C15 -173° | 1.32
- 5: H22-N1-C2-Br3 57°; N1-C2-C4-C5 180°; C9-C10-C11-C12 73°; C10-C11-C12-O13 17°; C11-C12-C14-C15 -55° | 2.71